# Calculated electron affinities of radicals (isolated molecules, 298.15 K, ±0.02 eV)

{"radical": "COC(=O)[CH]NC(=O)NCNC(C)=O", "anion": "COC(=O)[CH-]NC(=O)NCNC(C)=O", "electron_affinity_ev": 2.184}
{"radical": "COC(=O)C[N]C(=O)NCNC(C)=O", "anion": "COC(=O)C[N-]C(=O)NCNC(C)=O", "electron_affinity_ev": 3.088}
{"radical": "COC(=O)CNC(=O)[N]CNC(C)=O", "anion": "COC(=O)CNC(=O)[N-]CNC(C)=O", "electron_affinity_ev": 3.078}
{"radical": "COC(=O)CNC(=O)NC[N]C(C)=O", "anion": "COC(=O)CNC(=O)NC[N-]C(C)=O", "electron_affinity_ev": 3.117}
{"radical": "[CH2]C(=O)NCNC(=O)NCC(=O)OC", "anion": "[CH2-]C(=O)NCNC(=O)NCC(=O)OC", "electron_affinity_ev": 1.987}
{"radical": "COC(=O)[CH]NC(=O)NCS", "anion": "COC(=O)[CH-]NC(=O)NCS", "electron_affinity_ev": 2.085}
{"radical": "COC(=O)C[N]C(=O)NCS", "anion": "COC(=O)C[N-]C(=O)NCS", "electron_affinity_ev": 3.055}
{"radical": "COC(=O)CNC(=O)[N]CS", "anion": "COC(=O)CNC(=O)[N-]CS", "electron_affinity_ev": 2.825}
{"radical": "COC(=O)CNC(=O)NC[S]", "anion": "COC(=O)CNC(=O)NC[S-]", "electron_affinity_ev": 2.703}
{"radical": "COC(=O)[CH]NC(=O)NCSC", "anion": "COC(=O)[CH-]NC(=O)NCSC", "electron_affinity_ev": 1.980}
{"radical": "COC(=O)C[N]C(=O)NCSC", "anion": "COC(=O)C[N-]C(=O)NCSC", "electron_affinity_ev": 2.926}
{"radical": "COC(=O)CNC(=O)[N]CSC", "anion": "COC(=O)CNC(=O)[N-]CSC", "electron_affinity_ev": 2.775}